Electron affinities of radicals (calculated, isolated molecules, 298.15 K, ±0.02 eV)

| radical | anion | electron affinity (eV) |
| --- | --- | --- |
| C=CCC[CH]C(N)=O | C=CCC[CH-]C(N)=O | 1.521 |
| C=CCCCC([NH])=O | C=CCCCC([NH-])=O | 2.877 |
| [O]C(=O)CC(=O)NO | O=C([O-])CC(=O)NO | 4.398 |
| O=C(O)[CH]C(=O)NO | O=C(O)[CH-]C(=O)NO | 3.188 |
| O=C(O)CC(=O)[N]O | O=C(O)CC(=O)[N-]O | 3.417 |
| [O]NC(=O)CC(=O)O | O=C(O)CC(=O)N[O-] | 2.576 |